# Computed bond dissociation enthalpies of CCc1cc2c(s1)CC2 (isolated molecules, 298.15 K, ±2 kJ/mol)

bond	radicals formed	bond dissociation enthalpy (kJ/mol)
C-C	[CH3] + [CH2]c1cc2c(s1)CC2	307.2
C-C	[CH2]C + [c]1cc2c(s1)CC2	444.8
C-H	[CH2]Cc1cc2c(s1)CC2 + [H]	425.1
C-H	C[CH]c1cc2c(s1)CC2 + [H]	347.3
C-H	CCc1[c]c2c(s1)CC2 + [H]	482.0
C-H	CCc1cc2c(s1)[CH]C2 + [H]	378.4
C-H	CCc1cc2c(s1)C[CH]2 + [H]	393.8